Reaction enthalpies from bond strengths (computed, gas phase, 298.15 K, bond dissociation enthalpies in kcal/mol, machine-learned potential, ±0.5 kcal/mol):

CSc1cc(CN)no1 + F (hydrogen fluoride) → NCc1cc(F)on1 + CS (methanethiol): ΔH 13.1 kcal/mol
  broken: C-S in CSc1cc(CN)no1 92.1, F-H in F (hydrogen fluoride) 136.3
  formed: C-F in NCc1cc(F)on1 129.2, S-H in CS (methanethiol) 86.1

Cc1cc(C(N)=O)no1 + Cl (hydrogen chloride) → NC(=O)c1cc(Cl)on1 + C (methane): ΔH 12.3 kcal/mol
  broken: C-C in Cc1cc(C(N)=O)no1 113.8, Cl-H in Cl (hydrogen chloride) 103.0
  formed: C-Cl in NC(=O)c1cc(Cl)on1 99.8, C-H in C (methane) 104.7

Cc1cc(N(C)C)no1 + O (water) → CO (methanol) + CNc1cc(C)on1: ΔH 9.8 kcal/mol
  broken: C-N in Cc1cc(N(C)C)no1 74.6, O-H in O (water) 118.6
  formed: C-O in CO (methanol) 91.8, N-H in CNc1cc(C)on1 91.6

Cc1ccno1 + Cl (hydrogen chloride) → CCl (chloromethane) + c1cnoc1: ΔH 13.2 kcal/mol
  broken: C-C in Cc1ccno1 112.7, Cl-H in Cl (hydrogen chloride) 103.0
  formed: C-Cl in CCl (chloromethane) 83.6, C-H in c1cnoc1 118.9

Clc1cc(Br)on1 + CCl (chloromethane) → C (methane) + Clc1noc(Br)c1Cl: ΔH 0.6 kcal/mol
  broken: H-C in Clc1cc(Br)on1 123.6, C-Cl in CCl (chloromethane) 83.6
  formed: H-C in C (methane) 104.7, C-Cl in Clc1noc(Br)c1Cl 101.9